## Proton affinities of Cn1nnc(C(=O)F)n1 (computed, isolated molecules, 298.15 K, from a machine-learned potential, ±0.02 eV)

| ion formed | atom | proton affinity (eV) |
| --- | --- | --- |
| Cn1n[nH+]c(C(=O)F)n1 | N | 8.527 |
| Cn1nnc(C(=O)F)[nH+]1 | N | 7.862 |
| Cn1nc(C(=O)F)n[nH+]1 | N | 7.842 |
| Cn1nnc(C(=[OH+])F)n1 | O | 7.702 |